Calculated bond lengths and angles (gas phase, atoms numbered as in the SMILES, hydrogens last)

COc1ccc(/C=C/OC[SiH3])cc1

{"bond": "C1-O2", "length_angstrom": 1.413}
{"bond": "O2-C3", "length_angstrom": 1.361}
{"bond": "C3:C4", "length_angstrom": 1.392}
{"bond": "C4:C5", "length_angstrom": 1.393}
{"bond": "C5:C6", "length_angstrom": 1.394}
{"bond": "C6-C7", "length_angstrom": 1.468}
{"bond": "C7=C8", "length_angstrom": 1.339}
{"bond": "C8-O9", "length_angstrom": 1.356}
{"bond": "O9-C10", "length_angstrom": 1.425}
{"bond": "C10-Si11", "length_angstrom": 1.881}
{"bond": "C6:C12", "length_angstrom": 1.401}
{"bond": "C12:C13", "length_angstrom": 1.383}
{"bond": "C13:C3", "length_angstrom": 1.395}
{"bond": "C1-H14", "length_angstrom": 1.092}
{"bond": "C1-H15", "length_angstrom": 1.085}
{"bond": "C1-H16", "length_angstrom": 1.091}
{"bond": "C4-H17", "length_angstrom": 1.079}
{"bond": "C5-H18", "length_angstrom": 1.082}
{"bond": "C7-H19", "length_angstrom": 1.081}
{"bond": "C8-H20", "length_angstrom": 1.081}
{"bond": "C10-H21", "length_angstrom": 1.095}
{"bond": "C10-H22", "length_angstrom": 1.095}
{"bond": "Si11-H23", "length_angstrom": 1.476}
{"bond": "Si11-H24", "length_angstrom": 1.473}
{"bond": "Si11-H25", "length_angstrom": 1.473}
{"bond": "C12-H26", "length_angstrom": 1.083}
{"bond": "C13-H27", "length_angstrom": 1.081}

{"angle": "C1-O2-C3", "value_degrees": 116.8}
{"angle": "O2-C3-C4", "value_degrees": 124.5}
{"angle": "O2-C3-C13", "value_degrees": 116.0}
{"angle": "C4-C3-C13", "value_degrees": 119.5}
{"angle": "C3-C4-C5", "value_degrees": 119.7}
{"angle": "C4-C5-C6", "value_degrees": 121.7}
{"angle": "C5-C6-C7", "value_degrees": 123.0}
{"angle": "C5-C6-C12", "value_degrees": 117.5}
{"angle": "C7-C6-C12", "value_degrees": 119.6}
{"angle": "C6-C7-C8", "value_degrees": 123.2}
{"angle": "C7-C8-O9", "value_degrees": 127.4}
{"angle": "C8-O9-C10", "value_degrees": 116.4}
{"angle": "O9-C10-Si11", "value_degrees": 107.6}
{"angle": "C6-C12-C13", "value_degrees": 121.6}

COc1ccc(CO/C=C/B(O)O)cc1

{"bond": "C1-O2", "length_angstrom": 1.414}
{"bond": "O2-C3", "length_angstrom": 1.358}
{"bond": "C3:C4", "length_angstrom": 1.390}
{"bond": "C4:C5", "length_angstrom": 1.396}
{"bond": "C5:C6", "length_angstrom": 1.386}
{"bond": "C6-C7", "length_angstrom": 1.494}
{"bond": "C7-O8", "length_angstrom": 1.429}
{"bond": "O8-C9", "length_angstrom": 1.344}
{"bond": "C9=C10", "length_angstrom": 1.344}
{"bond": "C10-B11", "length_angstrom": 1.544}
{"bond": "B11-O12", "length_angstrom": 1.373}
{"bond": "B11-O13", "length_angstrom": 1.366}
{"bond": "C6:C14", "length_angstrom": 1.398}
{"bond": "C14:C15", "length_angstrom": 1.381}
{"bond": "C15:C3", "length_angstrom": 1.398}
{"bond": "C1-H16", "length_angstrom": 1.091}
{"bond": "C1-H17", "length_angstrom": 1.091}
{"bond": "C1-H18", "length_angstrom": 1.085}
{"bond": "C4-H19", "length_angstrom": 1.079}
{"bond": "C5-H20", "length_angstrom": 1.082}
{"bond": "C7-H21", "length_angstrom": 1.093}
{"bond": "C7-H22", "length_angstrom": 1.093}
{"bond": "C9-H23", "length_angstrom": 1.082}
{"bond": "C10-H24", "length_angstrom": 1.083}
{"bond": "O12-H25", "length_angstrom": 0.956}
{"bond": "O13-H26", "length_angstrom": 0.959}
{"bond": "C14-H27", "length_angstrom": 1.082}
{"bond": "C15-H28", "length_angstrom": 1.080}

{"angle": "C1-O2-C3", "value_degrees": 117.0}
{"angle": "O2-C3-C4", "value_degrees": 124.5}
{"angle": "O2-C3-C15", "value_degrees": 115.6}
{"angle": "C4-C3-C15", "value_degrees": 119.9}
{"angle": "C3-C4-C5", "value_degrees": 119.3}
{"angle": "C4-C5-C6", "value_degrees": 121.4}
{"angle": "C5-C6-C7", "value_degrees": 121.2}
{"angle": "C5-C6-C14", "value_degrees": 118.5}
{"angle": "C7-C6-C14", "value_degrees": 120.2}
{"angle": "C6-C7-O8", "value_degrees": 108.4}
{"angle": "C7-O8-C9", "value_degrees": 116.2}
{"angle": "O8-C9-C10", "value_degrees": 128.5}
{"angle": "C9-C10-B11", "value_degrees": 119.4}
{"angle": "C10-B11-O12", "value_degrees": 123.2}

COc1ccc(CO/C=C/C=O)cc1

{"bond": "C1-O2", "length_angstrom": 1.415}
{"bond": "O2-C3", "length_angstrom": 1.356}
{"bond": "C3:C4", "length_angstrom": 1.392}
{"bond": "C4:C5", "length_angstrom": 1.393}
{"bond": "C5:C6", "length_angstrom": 1.387}
{"bond": "C6-C7", "length_angstrom": 1.491}
{"bond": "C7-O8", "length_angstrom": 1.438}
{"bond": "O8-C9", "length_angstrom": 1.333}
{"bond": "C9=C10", "length_angstrom": 1.345}
{"bond": "C10-C11", "length_angstrom": 1.455}
{"bond": "C11=O12", "length_angstrom": 1.213}
{"bond": "C6:C13", "length_angstrom": 1.397}
{"bond": "C13:C14", "length_angstrom": 1.382}
{"bond": "C14:C3", "length_angstrom": 1.397}
{"bond": "C1-H15", "length_angstrom": 1.091}
{"bond": "C1-H16", "length_angstrom": 1.084}
{"bond": "C1-H17", "length_angstrom": 1.091}
{"bond": "C4-H18", "length_angstrom": 1.079}
{"bond": "C5-H19", "length_angstrom": 1.082}
{"bond": "C7-H20", "length_angstrom": 1.092}
{"bond": "C7-H21", "length_angstrom": 1.092}
{"bond": "C9-H22", "length_angstrom": 1.083}
{"bond": "C10-H23", "length_angstrom": 1.079}
{"bond": "C11-H24", "length_angstrom": 1.106}
{"bond": "C13-H25", "length_angstrom": 1.082}
{"bond": "C14-H26", "length_angstrom": 1.080}

{"angle": "C1-O2-C3", "value_degrees": 117.0}
{"angle": "O2-C3-C4", "value_degrees": 124.4}
{"angle": "O2-C3-C14", "value_degrees": 115.7}
{"angle": "C4-C3-C14", "value_degrees": 119.9}
{"angle": "C3-C4-C5", "value_degrees": 119.3}
{"angle": "C4-C5-C6", "value_degrees": 121.4}
{"angle": "C5-C6-C7", "value_degrees": 120.7}
{"angle": "C5-C6-C13", "value_degrees": 118.6}
{"angle": "C7-C6-C13", "value_degrees": 120.6}
{"angle": "C6-C7-O8", "value_degrees": 108.2}
{"angle": "C7-O8-C9", "value_degrees": 116.1}
{"angle": "O8-C9-C10", "value_degrees": 128.5}
{"angle": "C9-C10-C11", "value_degrees": 118.0}
{"angle": "C10-C11-O12", "value_degrees": 124.5}

COc1ccc(CO/C=C/N)cc1

{"bond": "C1-O2", "length_angstrom": 1.414}
{"bond": "O2-C3", "length_angstrom": 1.360}
{"bond": "C3:C4", "length_angstrom": 1.395}
{"bond": "C4:C5", "length_angstrom": 1.385}
{"bond": "C5:C6", "length_angstrom": 1.395}
{"bond": "C6-C7", "length_angstrom": 1.508}
{"bond": "C7-O8", "length_angstrom": 1.415}
{"bond": "O8-C9", "length_angstrom": 1.368}
{"bond": "C9=C10", "length_angstrom": 1.336}
{"bond": "C10-N11", "length_angstrom": 1.414}
{"bond": "C6:C12", "length_angstrom": 1.387}
{"bond": "C12:C13", "length_angstrom": 1.393}
{"bond": "C13:C3", "length_angstrom": 1.392}
{"bond": "C1-H14", "length_angstrom": 1.091}
{"bond": "C1-H15", "length_angstrom": 1.085}
{"bond": "C1-H16", "length_angstrom": 1.091}
{"bond": "C4-H17", "length_angstrom": 1.080}
{"bond": "C5-H18", "length_angstrom": 1.083}
{"bond": "C7-H19", "length_angstrom": 1.089}
{"bond": "C7-H20", "length_angstrom": 1.095}
{"bond": "C9-H21", "length_angstrom": 1.082}
{"bond": "C10-H22", "length_angstrom": 1.080}
{"bond": "N11-H23", "length_angstrom": 1.009}
{"bond": "N11-H24", "length_angstrom": 1.010}
{"bond": "C12-H25", "length_angstrom": 1.081}
{"bond": "C13-H26", "length_angstrom": 1.079}

{"angle": "C1-O2-C3", "value_degrees": 116.9}
{"angle": "O2-C3-C4", "value_degrees": 115.8}
{"angle": "O2-C3-C13", "value_degrees": 124.4}
{"angle": "C4-C3-C13", "value_degrees": 119.8}
{"angle": "C3-C4-C5", "value_degrees": 119.9}
{"angle": "C4-C5-C6", "value_degrees": 121.1}
{"angle": "C5-C6-C7", "value_degrees": 120.6}
{"angle": "C5-C6-C12", "value_degrees": 118.5}
{"angle": "C7-C6-C12", "value_degrees": 120.9}
{"angle": "C6-C7-O8", "value_degrees": 113.7}
{"angle": "C7-O8-C9", "value_degrees": 116.3}
{"angle": "O8-C9-C10", "value_degrees": 127.6}
{"angle": "C9-C10-N11", "value_degrees": 123.3}
{"angle": "C6-C12-C13", "value_degrees": 121.2}